**Conformers (computed, isolated molecules, atoms numbered as in the SMILES, hydrogens last, from a machine-learned potential, ±0.1 kcal/mol)**

CC(=O)Oc1ccc(Oc2ccccc2)o1:

conformer: shape, energy above the lowest (kcal/mol)
1: C1-C2-O4-C5 178°; C2-O4-C5-C6 104°; C7-C8-O9-C10 -112°; C8-O9-C10-C11 -178°, 0.00
2: C1-C2-O4-C5 -179°; C2-O4-C5-C6 -1°; C7-C8-O9-C10 108°; C8-O9-C10-C11 175°, 0.68
3: C1-C2-O4-C5 -179°; C2-O4-C5-C6 4°; C7-C8-O9-C10 -107°; C8-O9-C10-C11 7°, 0.68
4: C1-C2-O4-C5 179°; C2-O4-C5-C6 103°; C7-C8-O9-C10 -12°; C8-O9-C10-C11 -66°, 1.97
5: C1-C2-O4-C5 180°; C2-O4-C5-C6 1°; C7-C8-O9-C10 5°; C8-O9-C10-C11 77°, 2.00

CC(=O)Oc1ccc([S@@](C)=O)o1:

1: C1-C2-O4-C5 178°; C2-O4-C5-C6 0°; C7-C8-S9-C10 137°, 0.00
2: C1-C2-O4-C5 179°; C2-O4-C5-C6 109°; C7-C8-S9-C10 -113°, 0.20
3: C1-C2-O4-C5 180°; C2-O4-C5-C6 -2°; C7-C8-S9-C10 -118°, 0.29
4: C1-C2-O4-C5 -179°; C2-O4-C5-C6 4°; C7-C8-S9-C10 -116°, 0.31

CC(=O)Oc1ccc(S)o1:

1: C1-C2-O4-C5 -179°; C2-O4-C5-C6 -2°; C7-C8-S9-H16 106°, 0.00
2: C1-C2-O4-C5 177°; C2-O4-C5-C6 105°; C7-C8-S9-H16 -108°, 0.32
3: C1-C2-O4-C5 -180°; C2-O4-C5-C6 0°; C7-C8-S9-H16 -2°, 2.59

CC(=O)Oc1ccc([N+](=O)[O-])o1:

1: C1-C2-O4-C5 -179°; C2-O4-C5-C6 1°; C7-C8-N9-O10 -180°, 0.00
2: C1-C2-O4-C5 176°; C2-O4-C5-C6 103°; C7-C8-N9-O10 179°, 0.67
3: C1-C2-O4-C5 -3°; C2-O4-C5-C6 114°; C7-C8-N9-O10 3°, 4.12

CC(=O)Oc1ccc([Si](C)(C)C)o1:

1: C1-C2-O4-C5 180°; C2-O4-C5-C6 0°; C7-C8-Si9-C10 -1°, 0.00
2: C1-C2-O4-C5 -178°; C2-O4-C5-C6 -105°; C7-C8-Si9-C10 122°, 0.41
3: C1-C2-O4-C5 178°; C2-O4-C5-C6 105°; C7-C8-Si9-C10 124°, 0.42
4: C1-C2-O4-C5 -3°; C2-O4-C5-C6 109°; C7-C8-Si9-C10 123°, 2.97

CC(=O)Oc1ccco1:

1: C1-C2-O4-C5 -180°; C2-O4-C5-C6 0°, 0.00
2: C1-C2-O4-C5 178°; C2-O4-C5-C6 102°, 0.40
3: C1-C2-O4-C5 -2°; C2-O4-C5-C6 107°, 3.17
4: C1-C2-O4-C5 -3°; C2-O4-C5-C6 105°, 3.18